# Computed geometry (gas phase, Å, at the energy minimum)

25
C9H13N3
H 0.0030 -4.8373 0.7265
H 1.3959 3.3180 -0.7905
H -1.2112 -3.1391 -1.5639
C -1.3218 3.0800 0.2837
H -1.9782 0.6356 0.2023
C -0.9604 0.2745 0.1551
N -0.0240 2.5012 0.5697
C 0.1276 1.1467 0.2974
H -2.0907 2.6147 0.8966
H 1.6290 -3.2769 -0.3619
C -0.3881 -3.9139 0.3282
H -1.2937 4.1359 0.5375
C 0.4245 -1.5133 -0.1161
H 2.2934 1.1095 0.2150
C 1.3797 0.5343 0.1619
H -0.0182 -4.5135 -1.7784
H 0.8448 4.3791 0.5206
C -0.4017 -3.7225 -1.1527
H 1.9689 3.0783 0.8704
C 0.5973 -2.9667 -0.3115
N -0.8196 -1.0320 -0.0408
H -1.1881 -3.4542 0.8879
C 1.1074 3.3557 0.2671
N 1.5330 -0.7730 -0.0337
H -1.6087 2.9788 -0.7703

Structure: CN(C)c1cnc(C2CC2)nc1

26
C8H14N4
H 1.8789 0.3226 -4.1345
H -2.2052 1.4141 3.1135
H 2.2338 0.0988 -0.5703
C 1.8233 0.2242 -3.0526
H 2.4451 -0.6324 -2.7551
H 0.0887 -0.0449 4.6228
N 0.9228 0.1190 1.0019
C 0.1951 0.0578 -1.2832
H -2.1203 -0.0210 4.1525
N 0.4334 0.0710 -2.6749
N -0.6557 0.0314 2.6957
N -1.4070 0.1137 0.5033
C 0.3988 0.3187 3.6457
H -1.9518 0.1408 -1.4685
H -2.7224 -0.1554 2.4905
H -1.2345 -1.1200 -3.1363
C -0.1819 -1.0390 -3.3902
H 0.6031 1.3924 3.7183
C -2.0023 0.3378 3.1323
H -0.1035 -0.8569 -4.4605
C 1.1850 0.0838 -0.3068
H 1.3126 -0.1810 3.3464
H 0.3057 -1.9959 -3.1597
H 2.2346 1.1262 -2.6037
C -0.3649 0.0952 1.3585
C -1.1114 0.0990 -0.7852

Structure: CN(C)c1cnc(N(C)C)nc1

24
C7H11N3O2S
O 3.4879 -1.7167 -1.3693
H -3.2054 -0.5734 -1.5331
C 4.0282 -0.5561 0.8912
C -2.9261 0.2431 1.3382
N 1.1794 -0.1546 0.7963
N 0.9093 0.0309 -1.5556
O 3.9043 0.7289 -1.3631
H 3.5692 -1.3876 1.4142
H -4.2123 0.6935 -0.8093
S 3.3623 -0.4384 -0.7364
C -3.2007 0.4361 -1.1078
C -0.1279 0.0548 0.9594
H -2.8967 1.1376 -1.8820
H -0.9666 0.3682 -2.2935
C -0.3897 0.2379 -1.3895
C 1.6193 -0.1460 -0.4505
H -0.4851 0.0378 1.9784
C -0.9961 0.2858 -0.1185
H 5.0899 -0.7333 0.7318
H -2.4567 0.8317 2.1242
H -2.8407 -0.8178 1.5979
H 3.8670 0.3784 1.4178
H -3.9778 0.5112 1.3087
N -2.3350 0.5481 0.0503

Structure: CN(C)c1cnc(S(C)(=O)=O)nc1

28
C12H13N3
N -0.0809 -1.8532 0.2326
C 0.7671 -1.7229 -0.8051
H -1.4621 3.1066 3.9559
C -0.8595 1.8786 2.3080
N 1.1637 -0.5561 -1.3474
H -0.2243 -4.3412 -1.5181
C 0.7046 -4.1426 -0.9747
H -0.9104 2.8208 -0.9428
H 1.2739 -2.6996 -3.4497
C -0.1757 0.5437 0.3134
C 0.6935 0.5446 -0.7762
H 1.0352 1.4819 -1.2011
H 0.4885 -4.1590 0.0867
H -1.7298 4.9041 0.0798
C -1.0108 2.8875 0.1322
H -0.5927 1.0409 2.9385
H -2.0214 5.0556 2.5342
H -1.2231 -0.8365 1.5937
N 1.2798 -2.8642 -1.3406
C -1.3417 3.0478 2.8833
C -1.6524 4.1442 2.0863
H 2.5386 -3.7198 -2.7381
H 1.4233 -4.9233 -1.2127
C -0.6881 1.7813 0.9239
C -0.5281 -0.7257 0.7687
C 1.9712 -2.8008 -2.6123
H 2.6453 -1.9525 -2.6271
C -1.4838 4.0600 0.7084

Structure: CN(C)c1ncc(-c2ccccc2)cn1